Vibrations, calculated (isolated molecules, harmonic)

O=C(O)/N=C\C=C/F, C4H4FNO2:

Frequencies (harmonic, cm-1): 37, 64, 133, 192, 251, 441, 481, 556, 602, 668, 718, 810, 856, 889, 943, 988, 1024, 1175, 1194, 1264, 1367, 1396, 1454, 1675, 1713, 1799, 3163, 3212, 3234, 3788
Zero-point energy: 215.9 kJ/mol
Entropy at 298.15 K (vibrations below 60 cm^-1 counted as 60): 370.4 J/(mol K)
Rotational constants (GHz): 5.795, 0.956, 0.918

O=C(O)/N=C/C=C/O, C4H5NO3:

Frequencies (harmonic, cm-1): 42, 106, 112, 228, 293, 359, 360, 528, 529, 600, 612, 701, 788, 863, 952, 982, 1050, 1145, 1187, 1228, 1256, 1345, 1351, 1369, 1426, 1660, 1693, 1836, 3079, 3184, 3208, 3797, 3809
Zero-point energy: 249.3 kJ/mol
Entropy at 298.15 K (vibrations below 60 cm^-1 counted as 60): 371.1 J/(mol K)
Rotational constants (GHz): 9.235, 0.748, 0.692

O=C(O)/N=C/C=C\O, C4H5NO3:

Frequencies (harmonic, cm-1): 47, 149, 150, 286, 291, 436, 460, 548, 617, 672, 786, 809, 834, 944, 1034, 1035, 1039, 1061, 1138, 1215, 1298, 1359, 1403, 1438, 1498, 1604, 1686, 1790, 3032, 3122, 3194, 3241, 3796
Zero-point energy: 251.3 kJ/mol
Entropy at 298.15 K (vibrations below 60 cm^-1 counted as 60): 357.7 J/(mol K)
Rotational constants (GHz): 4.832, 1.235, 0.984

O=C(O)/N=C/C=C\[N+](=O)[O-], C4H4N2O4:

Frequencies (harmonic, cm-1): 25, 27, 86, 124, 142, 243, 332, 376, 379, 552, 590, 612, 663, 695, 775, 832, 846, 936, 952, 998, 1021, 1129, 1203, 1248, 1343, 1382, 1391, 1417, 1595, 1658, 1698, 1806, 3172, 3191, 3256, 3790
Zero-point energy: 242.1 kJ/mol
Entropy at 298.15 K (vibrations below 60 cm^-1 counted as 60): 409.3 J/(mol K)
Rotational constants (GHz): 4.080, 0.535, 0.498

O=C(O)/N=C\C=C/c1ccc(Cl)cc1, C10H8ClNO2:

Frequencies (harmonic, cm-1): 26, 38, 42, 81, 114, 139, 190, 268, 286, 329, 353, 415, 442, 483, 511, 559, 592, 629, 638, 660, 709, 740, 791, 816, 846, 857, 863, 891, 971, 984, 995, 1011, 1034, 1098, 1122, 1127, 1189, 1200, 1216, 1258, 1312, 1335, 1365, 1402, 1427, 1460, 1530, 1607, 1640, 1658, 1694, 1800, 3147, 3155, 3184, 3186, 3194, 3214, 3216, 3786
Zero-point energy: 423.7 kJ/mol
Entropy at 298.15 K (vibrations below 60 cm^-1 counted as 60): 474.4 J/(mol K)
Rotational constants (GHz): 2.016, 0.205, 0.193